Geometry of C1CO[C@@H](NC[C@@H]2CNCO2)C[C@H]2CCS[C@@H]2C1, C13H24N2O2S, computed (gas phase, Å, at the energy minimum)

Rotational constants (GHz): 0.953, 0.178, 0.166

42
C13H24N2O2S
H -4.4929 0.1032 -1.0415
H 2.3595 1.5279 -0.9358
H 2.2665 -0.8973 -1.1253
H -4.1416 -1.7706 -2.2600
H 1.8073 2.8042 1.7533
H -1.7605 -2.2739 -2.5440
C 1.7271 -0.8642 -0.1718
H -4.6314 -2.7868 -0.9000
N -0.2404 -1.7057 -1.2705
N -4.7074 -0.7321 -0.5101
S 4.1930 2.2066 0.4252
H -0.5897 2.8614 1.2297
C 0.0315 2.0620 0.8172
H 1.8043 -1.8559 0.2780
H 4.2685 1.1470 2.5990
H 1.8755 0.2105 1.6850
H -4.3577 -1.4355 1.4080
H -4.0105 0.3041 1.1897
C 0.2613 -0.6095 -0.4796
H -1.8442 -0.5673 -2.0930
H -1.6143 1.3195 -0.3412
C 1.4744 2.5556 0.7427
H 5.6750 0.7452 1.6001
O 0.1412 0.6304 -1.1843
H -0.5942 2.4921 -1.1979
H 0.3608 -1.8128 -2.0781
C -3.9686 -0.6763 0.7235
C -2.6347 -1.9339 -0.6523
H 3.8285 -1.1445 1.7709
C -4.0922 -1.8826 -1.1788
C 2.4203 0.1506 0.7364
H -0.0440 1.2351 1.5257
C 4.5963 0.8844 1.5926
O -2.6084 -0.9684 0.4072
H 1.5131 3.4862 0.1713
C -1.6202 -1.5744 -1.7179
H 4.3267 -0.6634 0.1428
H -0.3316 -0.5613 0.4326
C 3.8415 -0.3174 1.0581
C 2.4912 1.5778 0.1418
H -2.3955 -2.9173 -0.2408
C -0.5832 1.6473 -0.5078